Computed geometry (isolated molecules, Å, at the energy minimum)

O=CCC(=O)OCCC(=O)O, C6H8O5:

Rotational constants (GHz): 2.256, 0.529, 0.476

19
O=CCC(=O)OCCC(=O)O C6H8O5
O -2.4767 0.9570 -0.8094
C -2.6661 0.1149 -1.6490
C -1.8303 -1.1354 -1.7962
C -0.7575 -1.1858 -0.7436
O -0.8436 -1.7967 0.2887
O 0.2901 -0.4311 -1.0986
C 1.3180 -0.2961 -0.1016
C 0.8836 0.6963 0.9565
C 2.0020 0.9781 1.9150
O 3.1178 0.5324 1.8355
O 1.6189 1.8112 2.9006
H -3.4892 0.2130 -2.3760
H -2.4817 -2.0026 -1.6934
H -1.4009 -1.1426 -2.7988
H 2.1907 0.0580 -0.6393
H 1.5316 -1.2679 0.3346
H 0.0264 0.3225 1.5143
H 0.5744 1.6357 0.4969
H 2.3927 1.9393 3.4636

N#CCOC(=O)CCF, C5H6FNO2:

Rotational constants (GHz): 4.693, 0.747, 0.730

15
N#CCOC(=O)CCF C5H6FNO2
N 1.6622 -3.4766 0.5141
C 0.9379 -2.8608 -0.1425
C -0.0055 -2.1023 -0.9724
O -0.6360 -1.0683 -0.2222
C 0.1321 0.0345 -0.0416
O 1.2384 0.1430 -0.4912
C -0.5740 1.0546 0.8089
C -0.1744 2.4568 0.4265
F -0.6920 2.7442 -0.8276
H 0.5228 -1.6869 -1.8269
H -0.8034 -2.7587 -1.3037
H -1.6506 0.9214 0.7360
H -0.2833 0.8631 1.8442
H 0.9073 2.5539 0.3703
H -0.5814 3.1821 1.1281